# Computed binding of pairs of molecules (gas phase, best geometry found, against the relaxed molecules far apart, machine-learned potential, ±0.4 kJ/mol)

| pair | interaction energy (kJ/mol) | closest contact |
| --- | --- | --- |
| CCC(C)(C)[SiH3] with CC | -7.1 | H···H 2.45 Å |
| C[Si](C)(C)C[SiH3] with CS | -13.4 | H···H 2.56 Å |
| [SiH3]CC=S with CC#N | -16.2 | H···N 2.63 Å |
| C=CCC=O with CCl | -20.1 | O···H 2.37 Å |
| N=C=NCCCl with c1ccccc1 | -20.8 | H···C 2.71 Å |
| COCCC#N with CSC | -21.6 | N···H 2.58 Å |
| CSCN(C)C with ClC(Cl)Cl | -23.0 | H···H 2.39 Å |
| C=C=CC=O with Nc1ccccc1 | -25.5 | O···H 2.13 Å |
| CCC(=O)S with c1ccncc1 | -26.0 | H···N 2.03 Å |
| [C-]#[N+]CC=C with CC(=O)O | -29.1 | C···H 2.11 Å |
| NC1=NNCC1 with CC(N)=O | -54.4 | H···O 1.89 Å |
| [OH3+] with c1ccsc1 | -110.7 | H···C 1.90 Å |